**Conformers (calculated, isolated molecules, atoms numbered as in the SMILES, hydrogens last, from a machine-learned potential, ±0.1 kcal/mol)**

C[C@@H]1CCC[C@@]2(C(N)=O)CS[C@]12[N+](=O)[O-]

conformer: shape, energy above the lowest (kcal/mol)
- 1: C5-C6-C7-N8 168°; C6-C7-N8-H26 176°; S11-C12-N13-O14 77°, 0.00
- 2: C5-C6-C7-N8 -179°; C6-C7-N8-H26 -180°; S11-C12-N13-O14 83°; C1 on C2 axial; C7 on C6 axial; C10 on C6 equatorial; S11 on C12 equatorial; N13 on C12 axial, 0.05
- 3: C5-C6-C7-N8 -180°; C6-C7-N8-H26 13°; S11-C12-N13-O14 -144°, 1.13
- 4: C5-C6-C7-N8 72°; C6-C7-N8-H26 -172°; S11-C12-N13-O14 -85°, 3.81

C[C@@H]1CCC[C@]2(C(N)=O)CS[C@@]12[N+](=O)[O-]

- 1: C5-C6-C7-N8 157°; C6-C7-N8-H26 11°; S11-C12-N13-O14 -80°; C1 on C2 equatorial; C7 on C6 axial; C10 on C6 equatorial; S11 on C12 equatorial; N13 on C12 axial, 0.00
- 2: C5-C6-C7-N8 -72°; C6-C7-N8-H26 5°; S11-C12-N13-O14 -96°; C1 on C2 equatorial; C7 on C6 axial; C10 on C6 equatorial; S11 on C12 equatorial; N13 on C12 axial, 1.94

CC[C@@H]1O[C@@H]1[C@@H]1CO1

- 1: C1-C2-C3-O4 -76°; O4-C5-C6-C7 171°, 0.00
- 2: C1-C2-C3-O4 -76°; O4-C5-C6-C7 35°, 0.05
- 3: C1-C2-C3-O4 161°; O4-C5-C6-C7 171°, 0.08
- 4: C1-C2-C3-O4 -72°; O4-C5-C6-C7 33°, 0.08
- 5: C1-C2-C3-O4 156°; O4-C5-C6-C7 33°, 0.10